# Heats of reaction, calculated (gas phase, 298.15 K, ±0.7 kcal/mol)

reaction	type	ΔH (kcal/mol)	ΔG (kcal/mol)
C#Cc1cscc1S + ClCl = C#Cc1c(S)csc1Cl + Cl	chlorination of the aromatic ring	-24.9	-24.6
C#Cc1cscc1S + [H][H] = C=Cc1cscc1S	hydrogenation of the C#C bond to C=C	-40.3	-31.3
COCC(=O)OC(=O)CC1CO1 + ClCl = O=C(COCCl)OC(=O)CC1CO1 + Cl	chlorination of a saturated carbon	-32.0	-30.9
COCC(=O)OC(=O)CC1CO1 + O = COCC(=O)O + O=C(O)CC1CO1	hydrolysis of the C(=O)-O bond	-9.5	-11.6
[N-]=[N+]=CC(=O)COC(F)(F)F + C = C=[N+]=[N-] + CC(=O)COC(F)(F)F	exchange of groups with methane	8.3	6.1
[N-]=[N+]=CC(=O)COC(F)(F)F + O = [N-]=[N+]=CC(O)(O)COC(F)(F)F	hydration of the carbonyl group	-0.3	11.2
CCOCNC(C)=O + C = CC + COCNC(C)=O	exchange of groups with methane	5.8	5.1
CCOCNC(C)=O + C = CC + CCOCNC=O	exchange of groups with methane	10.4	10.1
C=CCNC(=O)C[N+](=O)[O-] + Br = O=C(C[N+](=O)[O-])NCCCBr	addition of hydrogen bromide to the C=C bond	-18.5	-7.0
C=CCNC(=O)C[N+](=O)[O-] + [H][H] = CCCNC(=O)C[N+](=O)[O-]	hydrogenation of the C=C bond	-31.5	-22.7
CC(C)COc1nnnc(CN)c1CC(O)CO = CC(C)COc1nnnc(CN)c1CC(O)C=O + [H][H]	loss of hydrogen from the alcohol	18.2	9.1
CC(C)COc1nnnc(CN)c1CC(O)CO = C=C(O)Cc1c(CN)nnnc1OCC(C)C + O	loss of water	6.4	-5.8